## Calculated isomers (isolated molecules, 298.15 K)

### C8H19NO (±1.9 kJ/mol)

isomer: relative enthalpy (kJ/mol)
CC(C)[C@H](CN)CCCO: 0
CC(C)C[C@H](O)CN(C)C: 15
CN(C)COCC(C)(C)C: 40
COCC[C@H](C)CN(C)C: 81
CC(C)(C)CC[N+](C)(C)[O-]: 197

### C9H18S (±1.9 kJ/mol)

CC(C)(C)C[C@H]1CCCS1: 0
CC(C)(C)[C@H]1CCCSC1: 1
CC(C)[C@H]1CCSC[C@@H]1C: 2
CSC1(C(C)C)CCCC1: 21
CC(C)[C@H]1CCCCSC1: 25
CC(C)[C@H]1CCCSCC1: 25
CS[C@H]1CCC[C@@H](C)CC1: 25

### C10H16O3 (±1 kJ/mol)

C=CO[C@H](/C=C/C(C)(C)C)C(=O)O: 0
C=CO[C@H](/C=C\C(C)(C)C)C(=O)O: 15

### C9H12F3N3O2 (±1.1 kJ/mol)

C#C[C@]1([C@H](O)/C=N/O)CCN[C@@H](C(F)(F)F)N1: 0
C#C[C@]1([C@H](O)/C=N\O)CCN[C@@H](C(F)(F)F)N1: 5
C#C[C@]1([C@@H](O)/C=N/O)CCN[C@H](C(F)(F)F)N1: 19
C#C[C@]1([C@H](O)/C=N/O)CCN[C@H](C(F)(F)F)N1: 21

### C7H13NO3 (±0.9 kJ/mol)

CC/C(=N\CCC(=O)O)OC: 0
CC/C(=N/CCC(=O)O)OC: 13

### C5H12BBrO2 (±1.7 kJ/mol)

CC(C)[C@H](Br)CB(O)O: 0
CC(C)C[C@H](Br)B(O)O: 5
CCCC[C@H](Br)B(O)O: 11